Computed torsional energies of CS[C@@H]1NC(=O)[C@@H]1c1ccncc1 (isolated molecules, the rest relaxed at each angle, atoms numbered as in the SMILES, hydrogens last, from a machine-learned potential, ±0.1 kcal/mol)

C5-C7-C8-C9 angle (degrees): torsional energy (kcal/mol)
- 0: 0.4
- 30: 1.9
- 60: 4.0
- 90: 3.7
- 120: 1.3
- 150: 0.0
- 180: 0.4
- 210: 2.1
- 240: 4.1
- 270: 3.9
- 300: 1.5
- 330: 0.0